**Calculated conformers of O=S(=O)(Nc1ccnc(F)n1)[C@@H]1CCCC[C@H]2CCC[C@H]21 (gas phase, atoms numbered as in the SMILES, hydrogens last, ±0.4 kJ/mol)**

| conformer | shape | relative energy (kJ/mol) |
| --- | --- | --- |
| 1 | O1-S2-N4-C5 -177°; S2-N4-C5-C6 -23°; O1-S2-C12-C13 48° | 0.0 |
| 2 | O1-S2-N4-C5 178°; S2-N4-C5-C6 23°; O1-S2-C12-C13 90° | 13.1 |